**Conformers, calculated (gas phase, atoms numbered as in the SMILES, hydrogens last, ±0.4 kJ/mol)**

**N#C[C@](O)(CN)[N+](=O)[O-]**

conformer: shape | relative energy (kJ/mol)
1: C2-C3-O4-H10 -158°; C2-C3-C5-N6 168°; C3-C5-N6-H13 -150°; C2-C3-N7-O8 40°; hydrogen bond O4-H···N6 2.04 Å | 0.0
2: C2-C3-O4-H10 82°; C2-C3-C5-N6 -174°; C3-C5-N6-H13 71°; C2-C3-N7-O8 -105° | 3.8
3: C2-C3-O4-H10 80°; C2-C3-C5-N6 65°; C3-C5-N6-H13 54°; C2-C3-N7-O8 74° | 7.5
4: C2-C3-O4-H10 71°; C2-C3-C5-N6 63°; C3-C5-N6-H13 -166°; C2-C3-N7-O8 -98° | 12.0
5: C2-C3-O4-H10 66°; C2-C3-C5-N6 -43°; C3-C5-N6-H13 154°; C2-C3-N7-O8 -82° | 12.3

**N#C[C@](O)(CO)B(O)O**

1: C2-C3-O4-H10 -76°; C2-C3-C5-O6 66°; C3-C5-O6-H13 -76°; C2-C3-B7-O8 -123°; C3-B7-O8-H14 2°; hydrogen bond O4-H···O6 2.25 Å; hydrogen bond O8-H···O4 2.14 Å | 0.0
2: C2-C3-O4-H10 -44°; C2-C3-C5-O6 -178°; C3-C5-O6-H13 -58°; C2-C3-B7-O8 -116°; C3-B7-O8-H14 1°; hydrogen bond O8-H···O4 2.16 Å | 7.9
3: C2-C3-O4-H10 -157°; C2-C3-C5-O6 177°; C3-C5-O6-H13 85°; C2-C3-B7-O8 -95°; C3-B7-O8-H14 -2°; hydrogen bond O4-H···O6 2.28 Å; hydrogen bond O8-H···O4 2.30 Å | 11.6

**N#C[C@](O)(CO)C(=O)O**

1: C2-C3-O4-H10 106°; C2-C3-C5-O6 -176°; C3-C5-O6-H13 -62°; C2-C3-C7-O8 -115°; C3-C7-O9-H14 -180°; hydrogen bond O4-H···O8 2.04 Å | 0.0
2: C2-C3-O4-H10 111°; C2-C3-C5-O6 66°; C3-C5-O6-H13 55°; C2-C3-C7-O8 -118°; C3-C7-O9-H14 -180°; hydrogen bond O4-H···O8 2.04 Å | 8.6
3: C2-C3-O4-H10 105°; C2-C3-C5-O6 -56°; C3-C5-O6-H13 176°; C2-C3-C7-O8 -109°; C3-C7-O9-H14 8°; hydrogen bond O4-H···O8 1.99 Å; hydrogen bond O9-H···O6 1.83 Å | 10.8
4: C2-C3-O4-H10 132°; C2-C3-C5-O6 -57°; C3-C5-O6-H13 69°; C2-C3-C7-O8 -139°; C3-C7-O9-H14 177°; hydrogen bond O4-H···O8 2.03 Å | 12.9
5: C2-C3-O4-H10 86°; C2-C3-C5-O6 -179°; C3-C5-O6-H13 -61°; C2-C3-C7-O8 69°; C3-C7-O9-H14 178° | 13.1

**N#C[C@](O)(CO)[C@@H]1CO1**

1: C2-C3-O4-H10 -146°; C2-C3-C5-O6 165°; C3-C5-O6-H13 61°; C2-C3-C7-C8 -110°; hydrogen bond O4-H···O6 2.06 Å; hydrogen bond O6-H···O9 2.11 Å | 0.0
2: C2-C3-O4-H10 152°; C2-C3-C5-O6 -58°; C3-C5-O6-H13 75°; C2-C3-C7-C8 -83°; hydrogen bond O4-H···O9 2.05 Å | 1.9
3: C2-C3-O4-H10 133°; C2-C3-C5-O6 -177°; C3-C5-O6-H13 -65°; C2-C3-C7-C8 -67°; hydrogen bond O4-H···O9 1.92 Å | 4.7
4: C2-C3-O4-H10 153°; C2-C3-C5-O6 64°; C3-C5-O6-H13 50°; C2-C3-C7-C8 -82°; hydrogen bond O4-H···O9 2.07 Å | 5.0
5: C2-C3-O4-H10 -77°; C2-C3-C5-O6 67°; C3-C5-O6-H13 -76°; C2-C3-C7-C8 31°; hydrogen bond O4-H···O6 2.22 Å | 7.7

**N#C[C@](O)(CO)CBr**

1: C2-C3-O4-H9 75°; C2-C3-C5-O6 179°; C3-C5-O6-H12 -61°; C2-C3-C7-Br8 -69° | 0.0
2: C2-C3-O4-H9 -80°; C2-C3-C5-O6 68°; C3-C5-O6-H12 -80°; C2-C3-C7-Br8 60°; hydrogen bond O4-H···O6 2.17 Å | 3.0
3: C2-C3-O4-H9 65°; C2-C3-C5-O6 61°; C3-C5-O6-H12 55°; C2-C3-C7-Br8 -65° | 6.8
4: C2-C3-O4-H9 56°; C2-C3-C5-O6 178°; C3-C5-O6-H12 -64°; C2-C3-C7-Br8 57° | 9.0
5: C2-C3-O4-H9 -77°; C2-C3-C5-O6 70°; C3-C5-O6-H12 -171°; C2-C3-C7-Br8 63°; hydrogen bond O4-H···O6 2.11 Å | 9.7

**N#C[C@](O)(CO)CC1CC1**

1: C2-C3-O4-H11 -76°; C2-C3-C5-O6 66°; C3-C5-O6-H14 -77°; C2-C3-C7-C8 61°; C3-C7-C8-C9 -152°; hydrogen bond O4-H···O6 2.22 Å | 0.0
2: C2-C3-O4-H11 -76°; C2-C3-C5-O6 66°; C3-C5-O6-H14 -76°; C2-C3-C7-C8 -58°; C3-C7-C8-C9 -84°; hydrogen bond O4-H···O6 2.22 Å | 1.0
3: C2-C3-O4-H11 80°; C2-C3-C5-O6 -58°; C3-C5-O6-H14 73°; C2-C3-C7-C8 -63°; C3-C7-C8-C9 -86° | 2.7
4: C2-C3-O4-H11 -46°; C2-C3-C5-O6 179°; C3-C5-O6-H14 -53°; C2-C3-C7-C8 60°; C3-C7-C8-C9 157° | 4.4
5: C2-C3-O4-H11 72°; C2-C3-C5-O6 -179°; C3-C5-O6-H14 -61°; C2-C3-C7-C8 64°; C3-C7-C8-C9 -83° | 5.4